## Proton affinities (calculated, gas phase, 298.15 K, ±2 kJ/mol)

### C=CS(=O)(=O)CCOC(C)=O

ion formed                 atom  proton affinity (kJ/mol)
C=CS(=O)(=O)CCOC(C)=[OH+]  O     869.3
C=CS(=O)(=[OH+])CCOC(C)=O  O     864.9

### O=C(CCl)CC(O)c1ccc(F)cc1

ion formed                    atom  proton affinity (kJ/mol)
OC(CC(=[OH+])CCl)c1ccc(F)cc1  O     848.2

### C#CCC=CO[Si](C)(C)C

ion formed               atom  proton affinity (kJ/mol)
C#CCC=C[OH+][Si](C)(C)C  O     855.0